# Bonds broken and formed, calculated (gas phase, 298.15 K, bond dissociation enthalpies in kcal/mol, ±0.5 kcal/mol)

CSc1cccs1 + ClCl -> CSc1cc(Cl)cs1 + Cl
Broken: C-H in CSc1cccs1 115.1, Cl-Cl in ClCl 57.8
Formed: C-Cl in CSc1cc(Cl)cs1 97.5, H-Cl in Cl 103.0
ΔH = 172.9 - 200.5 = -27.6 kcal/mol